Computed heats of reaction (gas phase, 298.15 K, ±0.02 to 0.06 eV):

reaction,type,ΔH (eV)
CC1OOCCC1Br ⇌ CC1C=CCOO1 + Br,reverse of the addition of hydrogen bromide to the C=C bond,0.815
CC1CC(Cl)COO1 ⇌ CC1C=CCOO1 + Cl,reverse of the addition of hydrogen chloride to the C=C bond,0.733
CC1OOCC(Br)C1Br ⇌ CC1C=CCOO1 + BrBr,reverse of the addition of bromine to the C=C bond,1.291
CC1CC(O)COO1 ⇌ CC1C=CCOO1 + O,reverse of the addition of water to the C=C bond,0.529
O=S(=O)(Nc1ccc(C(F)(F)F)cn1)c1ccc(C(F)F)c(Cl)c1 + Cl ⇌ O=S(=O)(Nc1ccc(C(F)(F)F)cn1)c1ccc(C(F)F)cc1 + ClCl,reverse of the chlorination of the aromatic ring,1.174
O=S(=O)(Nc1ncc(C(F)(F)F)cc1Cl)c1ccc(C(F)F)cc1 + Cl ⇌ O=S(=O)(Nc1ccc(C(F)(F)F)cn1)c1ccc(C(F)F)cc1 + ClCl,reverse of the chlorination of the aromatic ring,1.125
O=[N+]([O-])c1cc(C(F)F)ccc1S(=O)(=O)Nc1ccc(C(F)(F)F)cn1 + O ⇌ O=S(=O)(Nc1ccc(C(F)(F)F)cn1)c1ccc(C(F)F)cc1 + O[N+](=O)[O-],reverse of the nitration of the aromatic ring with nitric acid,0.958
O=S(=O)(Nc1ccc(C(F)(F)F)cn1)c1ccc(C(F)(F)Cl)cc1 + Cl ⇌ O=S(=O)(Nc1ccc(C(F)(F)F)cn1)c1ccc(C(F)F)cc1 + ClCl,reverse of the chlorination of a saturated carbon,1.272
CC(=NO)c1cccc(C(=O)OC[N+](=O)[O-])c1 + O ⇌ CC(=O)c1cccc(C(=O)OC[N+](=O)[O-])c1 + NO,reverse of the oxime formation,0.454
CC=O + Cc1cccc(C(=O)OC[N+](=O)[O-])c1 ⇌ CC(=O)c1cccc(C(=O)OC[N+](=O)[O-])c1 + C,reverse of the exchange of groups with methane,-0.413
CN=C(C)c1cccc(C(=O)OC[N+](=O)[O-])c1 + O ⇌ CC(=O)c1cccc(C(=O)OC[N+](=O)[O-])c1 + CN,reverse of the imine formation with methylamine,0.015
CC(O)(O)c1cccc(C(=O)OC[N+](=O)[O-])c1 ⇌ CC(=O)c1cccc(C(=O)OC[N+](=O)[O-])c1 + O,reverse of the hydration of the carbonyl group,0.147
NC(=O)COC(=O)NCS ⇌ N#CCOC(=O)NCS + O,reverse of the addition of water to the C≡N bond,0.957
C#N + CCOC(=O)NCS ⇌ N#CCOC(=O)NCS + C,reverse of the exchange of groups with methane,-0.098
CC#N + COC(=O)NCS ⇌ N#CCOC(=O)NCS + C,reverse of the exchange of groups with methane,0.122
N#CCO + O=C(O)NCS ⇌ N#CCOC(=O)NCS + O,reverse of the hydrolysis of the C(=O)-O bond,-0.080
OB(O)C1(Cl)CCC1OCc1ncnc2cnncc12 + Cl ⇌ OB(O)C1CCC1OCc1ncnc2cnncc12 + ClCl,reverse of the chlorination of a saturated carbon,1.479
COC1CCC1B(O)O + Cc1ncnc2cnncc12 ⇌ OB(O)C1CCC1OCc1ncnc2cnncc12 + C,reverse of the exchange of groups with methane,-0.078
OB(O)C1CCC1OCc1ncnc2c(Cl)nncc12 + Cl ⇌ OB(O)C1CCC1OCc1ncnc2cnncc12 + ClCl,reverse of the chlorination of the aromatic ring,1.051
CCC(CB(O)O)OCc1ncnc2cnncc12 ⇌ OB(O)C1CCC1OCc1ncnc2cnncc12 + [H][H],reverse of the opening of the four-membered ring with hydrogen,1.516
O=[N+]([O-])c1ccc2c(c1CNc1ccc3nncnc3c1)CCNCCC2 + O ⇌ c1cc2c(c(CNc3ccc4nncnc4c3)c1)CCNCCC2 + O[N+](=O)[O-],reverse of the nitration of the aromatic ring with nitric acid,1.064
ClC(Nc1ccc2nncnc2c1)c1cccc2c1CCNCCC2 + Cl ⇌ c1cc2c(c(CNc3ccc4nncnc4c3)c1)CCNCCC2 + ClCl,reverse of the chlorination of a saturated carbon,1.378
CNc1ccc2nncnc2c1 + Cc1cccc2c1CCNCCC2 ⇌ c1cc2c(c(CNc3ccc4nncnc4c3)c1)CCNCCC2 + C,reverse of the exchange of groups with methane,-0.208
Clc1c(NCc2cccc3c2CCNCCC3)ccc2nncnc12 + Cl ⇌ c1cc2c(c(CNc3ccc4nncnc4c3)c1)CCNCCC2 + ClCl,reverse of the chlorination of the aromatic ring,1.192
Cc1c(O)oc(S)c1Cl + Cl ⇌ Cc1cc(S)oc1O + ClCl,reverse of the chlorination of the aromatic ring,1.190
Oc1oc(S)cc1CCl + Cl ⇌ Cc1cc(S)oc1O + ClCl,reverse of the chlorination of a saturated carbon,1.186
COc1nc(Cl)cc([N+](=O)[O-])n1 + Cl ⇌ COc1nccc([N+](=O)[O-])n1 + ClCl,reverse of the chlorination of the aromatic ring,1.281
COc1ncc(Cl)c([N+](=O)[O-])n1 + Cl ⇌ COc1nccc([N+](=O)[O-])n1 + ClCl,reverse of the chlorination of the aromatic ring,0.953
COc1nc([N+](=O)[O-])cc([N+](=O)[O-])n1 + O ⇌ COc1nccc([N+](=O)[O-])n1 + O[N+](=O)[O-],reverse of the nitration of the aromatic ring with nitric acid,1.027
COc1ncc([N+](=O)[O-])c([N+](=O)[O-])n1 + O ⇌ COc1nccc([N+](=O)[O-])n1 + O[N+](=O)[O-],reverse of the nitration of the aromatic ring with nitric acid,0.804
C#CCC1CC(Br)([Si](C)(C)C)C1Br ⇌ C#CCC1C=C([Si](C)(C)C)C1 + BrBr,reverse of the addition of bromine to the C=C bond,1.541
C#CCC1CC([Si](C)(C)C)C1Cl ⇌ C#CCC1C=C([Si](C)(C)C)C1 + Cl,reverse of the addition of hydrogen chloride to the C=C bond,0.844
C#CCC1(Cl)C=C([Si](C)(C)C)C1 + Cl ⇌ C#CCC1C=C([Si](C)(C)C)C1 + ClCl,reverse of the chlorination of a saturated carbon,1.415
C#CC + CC1C=C([Si](C)(C)C)C1 ⇌ C#CCC1C=C([Si](C)(C)C)C1 + C,reverse of the exchange of groups with methane,-0.154
C=Cc1ccc2cc([N+](=O)[O-])cc(CC)c2c1 + O ⇌ C=Cc1ccc2cccc(CC)c2c1 + O[N+](=O)[O-],reverse of the nitration of the aromatic ring with nitric acid,1.355
C=Cc1ccc2cc(Cl)cc(CC)c2c1 + Cl ⇌ C=Cc1ccc2cccc(CC)c2c1 + ClCl,reverse of the chlorination of the aromatic ring,1.290
C=Cc1ccc2cccc(C(C)Cl)c2c1 + Cl ⇌ C=Cc1ccc2cccc(CC)c2c1 + ClCl,reverse of the chlorination of a saturated carbon,1.270
CCc1cccc2ccc(C(C)Cl)cc12 ⇌ C=Cc1ccc2cccc(CC)c2c1 + Cl,reverse of the addition of hydrogen chloride to the C=C bond,0.609
CC(=O)CN=CCCCl + Cl ⇌ CCC=NCC(C)=O + ClCl,reverse of the chlorination of a saturated carbon,1.163
CCCNCC(C)=O ⇌ CCC=NCC(C)=O + [H][H],reverse of the hydrogenation of the C=N bond,0.875
CCC=NCC(C)(O)OC ⇌ CCC=NCC(C)=O + CO,reverse of the addition of methanol to the carbonyl group,0.513
CCC=NCC(C)O ⇌ CCC=NCC(C)=O + [H][H],reverse of the hydrogenation of the C=O bond,0.714
CN(C)N1C=CNC(Br)C1 ⇌ CN(C)N1C=CNC=C1 + Br,reverse of the addition of hydrogen bromide to the C=C bond,0.714
CN(C)N1C=CNC(Br)C1Br ⇌ CN(C)N1C=CNC=C1 + BrBr,reverse of the addition of bromine to the C=C bond,1.476
CN(C)N1C=CNCC1Br ⇌ CN(C)N1C=CNC=C1 + Br,reverse of the addition of hydrogen bromide to the C=C bond,0.777
CN(C)N1C=CNC(Cl)C1 ⇌ CN(C)N1C=CNC=C1 + Cl,reverse of the addition of hydrogen chloride to the C=C bond,0.610